Computed geometry (gas phase, Å, at the energy minimum)

21
C6H10F3NO
H -0.1871 -1.9667 -0.7479
H 2.0532 -1.3920 -0.8350
H 1.0099 2.5197 0.5648
C -2.3098 -0.5488 -0.5183
F -2.4446 -0.0817 -1.7586
C -0.9525 -0.2651 0.0850
C -0.6411 1.2246 0.0708
H -0.7011 1.5805 -0.9589
C 1.3943 -0.8254 -0.1749
F -3.2815 -0.0039 0.2230
H 0.7997 1.1700 1.6699
H 1.8103 0.9852 -1.2042
H 2.7739 0.7398 0.2567
N 0.0522 -0.9858 -0.6835
O 1.5603 -1.2861 1.1692
H 1.4725 -2.2415 1.1765
F -2.5464 -1.8719 -0.5676
H -1.0147 -0.6117 1.1240
H -1.3861 1.7584 0.6597
C 1.7771 0.6420 -0.1696
C 0.7615 1.4602 0.6190

Structure: O[C@@H]1CCC[C@@H](C(F)(F)F)N1

21
C6H10F3NO
H -0.3374 -1.5236 1.3951
C 0.7347 0.1811 1.4230
H 0.8297 2.2978 -1.3003
H 1.5662 2.1181 1.1094
H 0.6953 -1.4277 -0.7964
C 0.8628 1.3348 -0.7924
F -1.3650 -2.9271 -0.2455
H -0.1490 0.2379 -2.3650
H 1.8307 0.8843 -1.0303
H 1.7140 -0.3010 1.3020
F -1.2128 -2.1482 -2.2511
C 0.7444 1.5218 0.7151
F -2.5575 -1.2360 -0.8389
H -1.2210 0.9081 -1.1314
C -0.2544 0.4313 -1.2982
H -0.3256 0.6404 2.9506
O 0.5625 0.2975 2.8110
N -0.3436 -0.6429 0.8936
C -0.2263 -0.8853 -0.5360
H -0.1914 2.0345 0.9533
C -1.3562 -1.7958 -0.9676

Structure: O[C@@H]1CCC[C@H](C(F)(F)F)N1

50
C19H26N2O2S
H 3.8105 -0.3004 0.4794
H -4.5053 -1.3201 1.7177
C -4.2688 -0.3063 2.0395
H -5.1372 0.3216 1.8191
H 1.0426 3.5216 1.5225
C -1.0646 -0.5375 2.7695
H 2.6198 -2.5359 -3.5889
C 0.8532 3.5484 0.4546
H 1.7261 -0.6535 -4.9579
H 2.9798 -0.4642 2.0264
C -3.0562 0.1997 1.2788
H 0.8776 0.4393 2.5468
H -3.3362 0.2544 0.2218
C 1.0202 2.0231 -1.3384
H -1.3445 -1.3327 3.4547
C -0.4601 -3.2085 -0.5669
H 1.4900 4.3007 -0.0123
H -0.0240 -2.7659 -1.4583
C 2.2567 -1.5272 -1.7176
H -0.1946 3.7953 0.2741
C 0.5426 -0.9239 0.9477
H 0.3134 3.9777 -1.8794
C 1.3639 0.7263 -1.8511
C -0.7490 -0.3411 0.3831
H 0.9997 -1.2398 3.0746
O 1.1628 2.2490 -0.0179
H -1.3259 0.4045 3.2541
H -0.6131 0.7417 0.3342
C 0.4408 -0.5552 2.4377
C 0.5212 2.6989 -3.5906
C -1.8150 -0.6712 1.4257
C 1.7693 -0.6048 -3.8799
S 0.4720 -2.7974 0.9228
C 2.2568 -1.6322 -3.1197
C 1.7889 -0.4006 -1.0751
H 0.1672 3.4629 -4.2730
C 0.5868 2.9911 -2.2154
H -0.9969 -0.6917 -0.6180
H -1.5041 -2.9150 -0.4762
H 3.1359 -1.8707 0.9645
O -4.0664 -0.3985 3.4427
N 0.8836 1.5617 -4.1247
H 2.5902 -2.3623 -1.1180
H -3.8999 0.4843 3.7781
H -2.1161 -1.7143 1.3025
N 1.7413 -0.3664 0.3507
H -2.8247 1.2251 1.5901
H -0.4111 -4.2925 -0.6510
C 2.9802 -0.7862 0.9866
C 1.3206 0.5888 -3.2696

Structure: COc1ccnc2cccc(N(C)[C@@]3(SC)CC[C@@H](CCO)C3)c12